# Bond lengths and angles, computed (gas phase, atoms numbered as in the SMILES, hydrogens last)

## [N-]=[N+]=NCCCN

bond	length (Å)
N1=N2	1.136
N2=N3	1.232
N3-C4	1.478
C4-C5	1.521
C5-C6	1.521
C6-N7	1.462

angle	value (degrees)
N1-N2-N3	173.3
N2-N3-C4	114.7
N3-C4-C5	111.4
C4-C5-C6	113.1
C5-C6-N7	110.4

## NC[C@@H]1CCN(Br)C1

bond	length (Å)
N1-C2	1.460
C2-C3	1.517
C3-C4	1.550
C4-C5	1.528
C5-N6	1.466
N6-Br7	1.890
N6-C8	1.468
C8-C3	1.533

angle	value (degrees)
N1-C2-C3	110.3
C2-C3-C4	112.6
C2-C3-C8	112.4
C4-C3-C8	104.1
C3-C4-C5	104.4
C4-C5-N6	101.0
C5-N6-Br7	110.7
C5-N6-C8	103.6
Br7-N6-C8	110.7
N6-C8-C3	101.8